## Calculated acidities (isolated molecules, 298.15 K, ±2 kJ/mol)

### CC(=O)NC(C)F

| ion formed | atom | deprotonation enthalpy (kJ/mol) |
| --- | --- | --- |
| CC(=O)[N-]C(C)F | N | 1475 |
| [CH2-]C(=O)NC(C)F | C | 1553 |

### O=C(O)CC(=O)c1cccc(C(F)(F)F)c1

| ion formed | atom | deprotonation enthalpy (kJ/mol) |
| --- | --- | --- |
| O=C(O)[CH-]C(=O)c1cccc(C(F)(F)F)c1 | C | 1342 |
| O=C([O-])CC(=O)c1cccc(C(F)(F)F)c1 | O | 1379 |